## Geometry of C[Si](C)(C)c1cc(NO)nc(S)n1, C7H13N3OSSi (computed, gas phase, Å, at the energy minimum)

26
C7H13N3OSSi
H -0.613 0.094 3.741
C 1.325 -2.010 -1.093
H 1.528 2.100 2.783
H -1.847 0.603 -4.227
C -0.566 -0.411 2.775
C 1.582 1.567 1.833
H 2.364 0.812 1.909
C 0.210 -0.268 -0.142
N -0.703 -0.779 -3.660
H 2.802 -3.069 0.278
H 0.152 -1.227 2.849
C -0.162 -0.919 -2.390
H -1.205 0.718 -1.446
O -1.971 -0.162 -3.660
S 2.493 -3.319 -0.998
H -1.074 2.707 0.277
C -0.467 -0.059 -1.334
H 1.876 2.280 1.061
H -0.769 -1.673 -4.130
C -1.365 2.038 1.087
H -2.313 1.571 0.818
Si -0.046 0.760 1.423
H -1.546 -0.841 2.569
N 1.130 -1.256 -0.017
H -1.537 2.650 1.974
N 0.721 -1.906 -2.278

Rotational constants (GHz): 0.677, 0.456, 0.299